# Bond dissociation enthalpies (computed, gas phase, 298.15 K, some bonds left out, ±2 kJ/mol)

## CC=Cc1ccccc1

bond	radicals formed	bond dissociation enthalpy (kJ/mol)
C-H	[CH2]C=Cc1ccccc1 + [H]	346.4
C-C	[CH3] + [CH]=Cc1ccccc1	424.8
C-H	CC=[C]c1ccccc1 + [H]	435.4
C-H	C[C]=Cc1ccccc1 + [H]	450.9
C-H	CC=Cc1[c]cccc1 + [H]	468.3
C-H	CC=Cc1c[c]ccc1 + [H]	470.5
C-H	CC=Cc1cc[c]cc1 + [H]	472.7
C-C	[CH]=CC + [c]1ccccc1	487.0

## C#CCCC(Cl)CF

bond	radicals formed	bond dissociation enthalpy (kJ/mol)
C-C	C#C[CH2] + [CH2]C(Cl)CF	332.8
C-Cl	C#CCC[CH]CF + [Cl]	355.0
C-H	C#C[CH]CC(Cl)CF + [H]	373.8
C-C	C#CCC[CH]Cl + [CH2]F	374.4
C-C	C#CC[CH2] + FC[CH]Cl	375.6
C-H	C#CCC[C](Cl)CF + [H]	404.5
C-H	C#CCCC(Cl)[CH]F + [H]	412.0
C-H	C#CC[CH]C(Cl)CF + [H]	419.1
C-F	C#CCCC([CH2])Cl + [F]	464.3
C-C	[C]#C + [CH2]CC(Cl)CF	523.6
C-H	[C]#CCCC(Cl)CF + [H]	555.0

## COCC(=O)C=C(O)S

bond	radicals formed	bond dissociation enthalpy (kJ/mol)
C-O	C[O] + [CH2]C(=O)C=C(O)S	326.6
C-O	[CH3] + [O]CC(=O)C=C(O)S	351.7
C-H	CO[CH]C(=O)C=C(O)S + [H]	353.5
C-C	[CH2]OC + O=[C]C=C(O)S	354.4
S-H	COCC(=O)C=C(O)[S] + [H]	355.6
O-H	COCC(=O)C=C([O])S + [H]	380.2
C-H	[CH2]OCC(=O)C=C(O)S + [H]	404.9
C-C	COC[C]=O + [CH]=C(O)S	465.8
C-O	COCC(=O)C=[C]S + [OH]	480.4
C-H	COCC(=O)[C]=C(O)S + [H]	496.4

## C=CS(=O)(=O)CCC=O

bond	radicals formed	bond dissociation enthalpy (kJ/mol)
C-S	C=C[S](=O)=O + [CH2]CC=O	301.0
C-S	[CH]=C + O=CCC[S](=O)=O	334.1
C-C	[CH2]CS(=O)(=O)C=C + [CH]=O	348.3
C-C	[CH2]S(=O)(=O)C=C + [CH2]C=O	359.9
C-H	C=CS(=O)(=O)CC[C]=O + [H]	377.7
C-H	C=CS(=O)(=O)C[CH]C=O + [H]	380.0
C-H	C=CS(=O)(=O)[CH]CC=O + [H]	423.1
C-H	[CH]=CS(=O)(=O)CCC=O + [H]	465.2
C-H	C=[C]S(=O)(=O)CCC=O + [H]	466.7

## C#CC1OC1CCl

bond	radicals formed	bond dissociation enthalpy (kJ/mol)
C-Cl	C#CC1OC1[CH2] + [Cl]	340.1
C-C	C#CC1[CH]O1 + [CH2]Cl	394.0
C-H	C#CC1OC1[CH]Cl + [H]	401.3
C-H	C#C[C]1OC1CCl + [H]	409.4
C-H	C#CC1O[C]1CCl + [H]	429.0
C-C	[C]#C + ClCC1[CH]O1	538.1
C-H	[C]#CC1OC1CCl + [H]	559.7

## Nc1ccc(Cl)s1

bond	radicals formed	bond dissociation enthalpy (kJ/mol)
N-H	[NH]c1ccc(Cl)s1 + [H]	333.7
C-Cl	Nc1cc[c]s1 + [Cl]	409.0
C-N	[NH2] + Clc1cc[c]s1	438.0
C-H	Nc1[c]cc(Cl)s1 + [H]	485.1
C-H	Nc1c[c]c(Cl)s1 + [H]	488.0